**Calculated vibrations (gas phase, harmonic)**

**CC(C)[C@H](C=O)/C=C/[C@H]1CO1, C9H14O2**

Frequencies (harmonic, cm-1): 35, 59, 84, 100, 127, 142, 189, 224, 242, 271, 298, 334, 369, 408, 461, 485, 524, 694, 819, 832, 860, 875, 908, 935, 953, 966, 976, 995, 1033, 1096, 1111, 1134, 1160, 1169, 1170, 1200, 1210, 1239, 1277, 1292, 1310, 1324, 1352, 1389, 1406, 1416, 1425, 1440, 1494, 1500, 1512, 1521, 1529, 1713, 1777, 2920, 3016, 3029, 3030, 3048, 3100, 3106, 3109, 3120, 3133, 3134, 3142, 3156, 3205
Zero-point energy: 560 kJ/mol
Entropy at 298.15 K (vibrations below 60 cm^-1 counted as 60): 463.4 J/(mol K)
Rotational constants (GHz): 2.001, 0.500, 0.423

**CC(C)[C@H](C=O)/C=C/[C@@H]1CO1, C9H14O2**

Frequencies (harmonic, cm-1): 40, 49, 60, 88, 114, 136, 205, 218, 239, 267, 311, 358, 367, 422, 462, 467, 526, 660, 802, 827, 857, 892, 934, 948, 967, 975, 987, 1002, 1056, 1081, 1098, 1121, 1160, 1169, 1174, 1179, 1200, 1239, 1267, 1278, 1323, 1348, 1360, 1379, 1409, 1417, 1428, 1430, 1493, 1498, 1512, 1515, 1524, 1717, 1780, 2895, 3009, 3031, 3033, 3059, 3104, 3108, 3112, 3116, 3124, 3131, 3147, 3159, 3213
Zero-point energy: 560 kJ/mol
Entropy at 298.15 K (vibrations below 60 cm^-1 counted as 60): 467.2 J/(mol K)
Rotational constants (GHz): 1.741, 0.574, 0.468

**CC(C)[C@H](C=O)/C=C\[C@@H]1CO1, C9H14O2**

Frequencies (harmonic, cm-1): 51, 69, 72, 87, 151, 160, 212, 235, 242, 264, 315, 337, 347, 434, 462, 584, 649, 706, 773, 785, 815, 886, 909, 935, 950, 973, 995, 1006, 1024, 1044, 1074, 1101, 1139, 1160, 1176, 1188, 1215, 1265, 1275, 1285, 1316, 1363, 1371, 1408, 1408, 1424, 1429, 1468, 1492, 1501, 1511, 1518, 1528, 1719, 1777, 2902, 3013, 3033, 3035, 3077, 3105, 3109, 3114, 3114, 3120, 3124, 3145, 3175, 3214
Zero-point energy: 561 kJ/mol
Entropy at 298.15 K (vibrations below 60 cm^-1 counted as 60): 456.9 J/(mol K)
Rotational constants (GHz): 1.530, 0.796, 0.626

**N#Cc1ccc(/C=C/[C@H]2C[C@@H]2[N+](=O)[O-])cc1, C12H10N2O2**

Frequencies (harmonic, cm-1): 23, 36, 47, 71, 99, 126, 146, 181, 197, 251, 302, 340, 403, 407, 457, 472, 501, 549, 556, 566, 656, 688, 726, 731, 749, 817, 847, 849, 854, 880, 904, 933, 970, 975, 990, 993, 1038, 1041, 1087, 1098, 1119, 1131, 1150, 1198, 1225, 1226, 1236, 1299, 1310, 1329, 1335, 1354, 1402, 1426, 1443, 1484, 1547, 1604, 1607, 1658, 1704, 2280, 3153, 3160, 3161, 3171, 3185, 3196, 3211, 3213, 3243, 3261
Zero-point energy: 518 kJ/mol
Entropy at 298.15 K (vibrations below 60 cm^-1 counted as 60): 502.3 J/(mol K)
Rotational constants (GHz): 2.274, 0.158, 0.151

**N#Cc1ccc(/C=C\[C@H]2C[C@H]2[N+](=O)[O-])cc1, C12H10N2O2**

Frequencies (harmonic, cm-1): 17, 35, 50, 68, 98, 128, 156, 219, 236, 275, 341, 350, 408, 414, 431, 489, 534, 547, 579, 625, 657, 669, 712, 723, 765, 808, 815, 833, 850, 859, 878, 893, 952, 981, 991, 995, 1037, 1040, 1085, 1113, 1129, 1132, 1162, 1197, 1213, 1221, 1230, 1268, 1317, 1341, 1343, 1371, 1413, 1433, 1458, 1481, 1547, 1600, 1606, 1658, 1687, 2280, 3157, 3163, 3172, 3188, 3195, 3197, 3211, 3212, 3238, 3258
Zero-point energy: 519 kJ/mol
Entropy at 298.15 K (vibrations below 60 cm^-1 counted as 60): 496.2 J/(mol K)
Rotational constants (GHz): 1.219, 0.242, 0.223

**N#Cc1ccc(/C=C\[C@H]2C[C@@H]2[N+](=O)[O-])cc1, C12H10N2O2**

Frequencies (harmonic, cm-1): 21, 40, 52, 76, 89, 133, 150, 201, 241, 270, 300, 357, 407, 412, 419, 485, 531, 547, 571, 621, 656, 691, 704, 730, 755, 773, 821, 854, 858, 875, 896, 912, 981, 988, 993, 997, 1003, 1039, 1080, 1115, 1126, 1133, 1157, 1198, 1216, 1225, 1230, 1272, 1296, 1317, 1342, 1380, 1410, 1433, 1460, 1480, 1547, 1600, 1610, 1658, 1696, 2280, 3146, 3155, 3169, 3187, 3195, 3203, 3211, 3213, 3240, 3258
Zero-point energy: 519 kJ/mol
Entropy at 298.15 K (vibrations below 60 cm^-1 counted as 60): 499.0 J/(mol K)
Rotational constants (GHz): 1.028, 0.230, 0.208